# Electron affinities of radicals (computed, isolated molecules, 298.15 K, from a machine-learned potential, ±0.02 eV)

radical                                anion                                   electron affinity (eV)
O=C(c1nnn(CO)n1)C1CC[N]CN1             O=C(c1nnn(CO)n1)C1CC[N-]CN1             1.305
O=C(c1nnn(CO)n1)C1CCNC[N]1             O=C(c1nnn(CO)n1)C1CCNC[N-]1             1.442
COC(=O)[CH]CCCCBr                      COC(=O)[CH-]CCCCBr                      1.960
[CH2]C(=O)c1ccc2cc(C(C)(C)C)oc2c1      [CH2-]C(=O)c1ccc2cc(C(C)(C)C)oc2c1      2.061
[CH2]C(=O)NC1CC1NC(C)=O                [CH2-]C(=O)NC1CC1NC(C)=O                2.174
Fc1ccc(F)c([N]CC(Cc2nnco2)C(F)(F)F)c1  Fc1ccc(F)c([N-]CC(Cc2nnco2)C(F)(F)F)c1  2.602
[CH2]S(=O)(=O)c1cc(C(C)(C)C)n[nH]1     [CH2-]S(=O)(=O)c1cc(C(C)(C)C)n[nH]1     2.663
[CH2]S(=O)(=O)c1ccc(C=O)nc1            [CH2-]S(=O)(=O)c1ccc(C=O)nc1            2.897
CC(=O)[N]C1CC1NC(C)=O                  CC(=O)[N-]C1CC1NC(C)=O                  2.959
C=CC(C=C)[N]C(=O)c1ccccc1              C=CC(C=C)[N-]C(=O)c1ccccc1              3.128
CC(C)(C)C1=N[N]C(S(C)(=O)=O)=C1        CC(C)(C)c1cc(S(C)(=O)=O)[n-]n1          3.765